Deprotonation enthalpies, calculated (gas phase, 298.15 K, ±2 kJ/mol)

CN(C)CCCCC[N+](=O)[O-]

ion formed: atom | deprotonation enthalpy (kJ/mol)
CN(C)CCCC[CH-][N+](=O)[O-]: C | 1487.8

COC(=O)CCCCCC(=O)OC

COC(=O)[CH-]CCCCC(=O)OC: C | 1531.7

COC(=O)CCCCCC(C)C

COC(=O)[CH-]CCCCC(C)C: C | 1545.8

COC(=O)CCCCCC(F)(F)F

COC(=O)[CH-]CCCCC(F)(F)F: C | 1520.1

COC(=O)CCCCCCN

COC(=O)[CH-]CCCCCN: C | 1528.3
COC(=O)CCCCCC[NH-]: N | 1628.6

COC(=O)CCCCCCO

COC(=O)[CH-]CCCCCO: C | 1512.7
COC(=O)CCCCCC[O-]: O | 1541.6